Geometry, calculated (gas phase, Å, at the energy minimum):

26
C10H11NO3S
O -0.78 -3.01 -4.20
C 0.08 -2.04 -2.29
H 0.20 1.88 3.56
H 1.94 -0.75 0.20
H -1.17 4.43 1.23
H -1.15 -0.92 2.22
C -0.20 -0.97 0.26
C 1.20 -1.58 -1.62
C -1.31 -1.47 -0.44
H 2.17 -1.65 -2.10
C -1.18 -2.00 -1.71
C 1.17 1.56 1.44
C 1.06 -1.06 -0.35
O -0.07 0.96 3.43
S 0.82 3.30 1.80
H -1.51 2.72 1.57
H 2.18 1.39 1.79
H 1.14 1.39 0.36
N 0.23 -2.59 -3.64
H -2.03 -2.38 -2.26
C -0.83 3.41 1.08
H -2.29 -1.44 0.03
H -0.79 3.20 0.02
C 0.20 0.64 2.14
C -0.41 -0.43 1.60
O 1.35 -2.61 -4.13

Structure: CSC/C(O)=C\c1ccc([N+](=O)[O-])cc1

35
C14H13F3N4O
H -3.83 -2.04 0.11
H 2.62 -3.07 0.03
C 0.17 -0.09 -0.37
F 1.62 1.74 -2.44
C 1.67 -1.74 -1.35
F 0.91 1.17 -4.39
C 0.81 -0.67 -1.48
N -0.30 3.57 1.73
H 2.23 -3.16 2.36
H -0.05 -0.20 1.74
H 0.83 -0.74 3.63
F 2.59 0.15 -3.51
H -1.79 0.07 -2.12
C 1.68 -2.23 2.38
C 1.94 -2.24 -0.08
H 0.11 4.23 2.36
C -2.02 0.62 -1.21
N -0.74 0.96 -0.57
C 1.40 0.71 -3.26
C 1.37 -1.68 3.55
N -1.61 3.64 1.49
H -3.28 0.30 0.57
H 1.65 -2.16 4.48
N -1.89 2.68 0.65
C 1.35 -1.68 1.05
H 2.12 -2.17 -2.23
C 0.29 2.56 1.05
C -3.20 -1.47 -0.56
C -0.75 2.00 0.36
C 0.46 -0.62 0.88
C -2.90 -0.20 -0.31
H -2.50 1.55 -1.48
O 0.52 -0.18 -2.75
H 1.34 2.35 1.11
H -2.82 -1.98 -1.44

Structure: C=CCN(c1c[nH]nn1)c1cc(C=C)ccc1OC(F)(F)F

27
C10H14N2Si
C 0.28 -2.77 2.10
H 2.46 0.92 -1.19
C -1.45 1.77 -0.90
C -0.10 1.76 2.21
H -0.29 0.48 -3.51
H -1.53 2.36 -1.82
C -0.37 -0.63 1.60
H -1.89 0.91 1.57
H 1.22 -3.92 0.55
H 1.02 -2.09 -1.10
N 0.63 2.65 2.22
Si 0.02 0.62 -1.08
H -1.35 0.39 3.17
C 0.77 -2.97 0.82
H -1.33 2.48 -0.08
C -1.02 0.62 2.16
C 0.65 -1.94 -0.10
H -2.39 1.23 -0.77
C 1.61 1.58 -1.06
C 0.07 -0.72 0.26
H -1.02 -0.92 -2.73
H 0.73 -0.84 -2.97
N -0.28 -1.62 2.49
H 1.62 2.31 -1.87
H 1.74 2.12 -0.12
C -0.16 -0.26 -2.72
H 0.34 -3.54 2.85

Structure: C[Si](C)(C)c1cccnc1CC#N

25
C8H13NO3
H -2.89 -3.15 0.67
H -1.43 2.90 -0.22
O -1.11 -1.46 -1.20
H 0.53 -0.69 1.99
H -1.60 -4.22 0.15
C -0.37 0.47 0.47
C -1.25 -2.15 -0.23
O -0.57 -1.96 0.93
H 1.36 -1.41 -0.84
H 2.34 -1.51 0.63
H 2.67 0.67 -0.90
H -2.68 -3.48 -1.06
C 1.57 -0.93 0.12
C 0.59 2.74 -0.15
H 0.32 1.04 -1.43
C 0.29 -0.83 0.94
C -2.17 -3.33 -0.12
C 0.62 1.24 -0.39
H -0.66 4.31 -0.52
C 1.95 0.54 -0.10
H 0.73 2.92 0.93
N -0.63 3.31 -0.69
H 2.39 0.95 0.82
H 1.45 3.19 -0.66
O -1.47 0.84 0.82

Structure: CC(=O)O[C@H]1CC[C@H](CN)C1=O